Conformers, computed (isolated molecules, atoms numbered as in the SMILES, hydrogens last, machine-learned potential, ±0.1 kcal/mol)

CC(=O)O[C@H](CCCO)N=O:

conformer: shape, energy above the lowest (kcal/mol)
- 1: C1-C2-O4-C5 -174°; C2-O4-C5-C6 -165°; O4-C5-C6-C7 64°; C5-C6-C7-C8 178°; C6-C7-C8-O9 -62°, 0.00
- 2: C1-C2-O4-C5 -174°; C2-O4-C5-C6 -164°; O4-C5-C6-C7 64°; C5-C6-C7-C8 179°; C6-C7-C8-O9 -179°, 0.93
- 3: C1-C2-O4-C5 -172°; C2-O4-C5-C6 -164°; O4-C5-C6-C7 173°; C5-C6-C7-C8 179°; C6-C7-C8-O9 -61°, 1.10
- 4: C1-C2-O4-C5 -173°; C2-O4-C5-C6 -163°; O4-C5-C6-C7 -57°; C5-C6-C7-C8 179°; C6-C7-C8-O9 -179°, 1.17
- 5: C1-C2-O4-C5 -173°; C2-O4-C5-C6 -163°; O4-C5-C6-C7 -59°; C5-C6-C7-C8 174°; C6-C7-C8-O9 64°, 1.37

C#Cc1cc(CCO)c2n[nH]nc2c1CC:

- 1: C4-C5-C6-C7 125°; C5-C6-C7-O8 87°; C6-C7-O8-H23 -56°; C13-C14-C15-C16 -87°; hydrogen bond O8-H···N10 1.97 Å, 0.00
- 2: C4-C5-C6-C7 -123°; C5-C6-C7-O8 -87°; C6-C7-O8-H23 54°; C13-C14-C15-C16 -85°; hydrogen bond O8-H···N10 1.98 Å, 0.00
- 3: C4-C5-C6-C7 -99°; C5-C6-C7-O8 64°; C6-C7-O8-H23 -58°; C13-C14-C15-C16 90°, 0.16
- 4: C4-C5-C6-C7 108°; C5-C6-C7-O8 -180°; C6-C7-O8-H23 -176°; C13-C14-C15-C16 -89°, 1.45

C#C/C(CCc1ccccc1)=N\C:

- 1: C2-C3-C4-C5 61°; C3-C4-C5-C6 62°; C4-C5-C6-C7 -94°, 0.00
- 2: C2-C3-C4-C5 -67°; C3-C4-C5-C6 179°; C4-C5-C6-C7 -82°, 0.22
- 3: C2-C3-C4-C5 -60°; C3-C4-C5-C6 -60°; C4-C5-C6-C7 -76°, 0.55
- 4: C2-C3-C4-C5 93°; C3-C4-C5-C6 -59°; C4-C5-C6-C7 -77°, 0.67

COCC/C(O)=C\C(C)=O:

- 1: C1-O2-C3-C4 -175°; O2-C3-C4-C5 67°; C3-C4-C5-O6 -48°; C4-C5-O6-H18 8°; C5-C7-C8-C9 -179°; hydrogen bond O6-H···O2 1.81 Å, 0.00
- 2: C1-O2-C3-C4 178°; O2-C3-C4-C5 -66°; C3-C4-C5-O6 48°; C4-C5-O6-H18 -8°; C5-C7-C8-C9 178°; hydrogen bond O6-H···O2 1.81 Å, 0.71
- 3: C1-O2-C3-C4 82°; O2-C3-C4-C5 64°; C3-C4-C5-O6 -43°; C4-C5-O6-H18 8°; C5-C7-C8-C9 -178°; hydrogen bond O6-H···O2 1.80 Å, 1.42

CC(C)[C@H]1C=CC=CC1=O:

- 1: C1-C2-C4-C5 -60°, 0.00
- 2: C1-C2-C4-C5 -73°, 0.47
- 3: C1-C2-C4-C5 176°, 1.34

CC(=O)NC[C@H](O)[S@@](C)=O:

- 1: C1-C2-N4-C5 -180°; C2-N4-C5-C6 -68°; N4-C5-C6-O7 79°; C5-C6-O7-H18 -31°; C5-C6-S8-C9 -162°; hydrogen bond O7-H···O3 1.79 Å, 0.00
- 2: C1-C2-N4-C5 174°; C2-N4-C5-C6 78°; N4-C5-C6-O7 -71°; C5-C6-O7-H18 11°; C5-C6-S8-C9 -175°; hydrogen bond O7-H···O3 1.80 Å, 2.28
- 3: C1-C2-N4-C5 178°; C2-N4-C5-C6 -92°; N4-C5-C6-O7 -168°; C5-C6-O7-H18 -165°; C5-C6-S8-C9 58°; hydrogen bond O7-H···O10 2.01 Å, 2.87
- 4: C1-C2-N4-C5 178°; C2-N4-C5-C6 -80°; N4-C5-C6-O7 52°; C5-C6-O7-H18 14°; C5-C6-S8-C9 -86°; hydrogen bond N4-H···O10 2.14 Å; hydrogen bond O7-H···O3 1.88 Å, 3.31
- 5: C1-C2-N4-C5 172°; C2-N4-C5-C6 -84°; N4-C5-C6-O7 -69°; C5-C6-O7-H18 -163°; C5-C6-S8-C9 52°; hydrogen bond O7-H···O10 2.03 Å, 4.00